## Electron affinities of radicals (computed, isolated molecules, 298.15 K, ±2 kJ/mol)

radical	anion	electron affinity (kJ/mol)
O=[N+]([O-])C1=NC(F)=C[N]1	O=[N+]([O-])c1nc(F)c[n-]1	371
Cc1ccnc(C([O])=O)c1	Cc1ccnc(C(=O)[O-])c1	337
CN(C)C(=C=O)C[S]	CN(C)C(=C=O)C[S-]	224